Calculated forces (±0.009 eV/Å), one bond to hydrogen stretched or pressed. Atoms in the order of the SMILES, hydrogens last

molecule	bond	relaxed length (Å)	length (Å)	force on H, away from its neighbour (eV/Å)	energy above the relaxed shape (eV)
C/C=N/OC(=O)Cc1ccc(N)cc1	C2–H18	1.088	1.195	-2.686	0.162
CC(C)CSCP(C)C	C3–H15	1.092	1.005	3.676	0.147